Enthalpies of homolysis (calculated, isolated molecules, 298.15 K, some bonds left out, from a machine-learned potential, ±0.02 eV)

NCC(=O)C=C(O)CC(=O)O

bond: radicals formed | enthalpy of homolysis (eV)
- C-O: NCC(=O)C=[C]CC(=O)O + hydroxyl radical, [OH] | 5.125
- C-H: NCC(=O)[C]=C(O)CC(=O)O + hydrogen atom, [H] | 5.046
- O-H: NCC(=O)C=C(O)CC([O])=O + hydrogen atom, [H] | 4.770
- C-O: NCC(=O)C=C(O)C[C]=O + hydroxyl radical, [OH] | 4.723
- C-C: NC[C]=O + [CH]=C(O)CC(=O)O | 4.693
- N-H: [NH]CC(=O)C=C(O)CC(=O)O + hydrogen atom, [H] | 4.357
- O-H: NCC(=O)C=C([O])CC(=O)O + hydrogen atom, [H] | 4.144
- C-H: NCC(=O)C=C(O)[CH]C(=O)O + hydrogen atom, [H] | 3.735
- C-C: [CH2]N + O=[C]C=C(O)CC(=O)O | 3.553
- C-N: amino radical, [NH2] + [CH2]C(=O)C=C(O)CC(=O)O | 3.483
- C-C: [CH2]C(O)=CC(=O)CN + O=[C]O | 3.421
- C-H: N[CH]C(=O)C=C(O)CC(=O)O + hydrogen atom, [H] | 3.255

NCC(=O)C=CO

- C-O: [CH]=CC(=O)CN + hydroxyl radical, [OH] | 5.169
- C-H: NCC(=O)[C]=CO + hydrogen atom, [H] | 5.041
- C-C: NC[C]=O + [CH]=CO | 4.645
- N-H: [NH]CC(=O)C=CO + hydrogen atom, [H] | 4.355
- O-H: NCC(=O)C=C[O] + hydrogen atom, [H] | 4.104
- C-C: [CH2]N + O=[C]C=CO | 3.533
- C-N: amino radical, [NH2] + [CH2]C(=O)C=CO | 3.478
- C-H: N[CH]C(=O)C=CO + hydrogen atom, [H] | 3.251